**Computed electron affinities of radicals (isolated molecules, 298.15 K, machine-learned potential, ±2 kJ/mol)**

radical,anion,electron affinity (kJ/mol)
CS[CH]C(=O)NCC#N,CS[CH-]C(=O)NCC#N,211.6
CSCC(=O)[N]CC#N,CSCC(=O)[N-]CC#N,340.7
CSCC(=O)N[CH]C#N,CSCC(=O)N[CH-]C#N,166.0